**Bonds broken and formed (computed, isolated molecules, 298.15 K, bond dissociation enthalpies in kJ/mol, from a machine-learned potential, ±2 kJ/mol)**

CC(=O)Nc1cnccc1S + hydrogen, [H][H] -> 3-acetamidopyridine, CC(=O)Nc1cccnc1 + hydrogen sulfide, S: ΔH -51 kJ/mol
  broken: C-S in CC(=O)Nc1cnccc1S 367, H-H in hydrogen, [H][H] 435
  formed: C-H in 3-acetamidopyridine, CC(=O)Nc1cccnc1 473, S-H in hydrogen sulfide, S 380

CC(=O)Oc1ccncc1C + ammonia, N -> acetamide, CC(N)=O + Cc1cnccc1O: ΔH -15 kJ/mol
  broken: C-O in CC(=O)Oc1ccncc1C 331, N-H in ammonia, N 449
  formed: C-N in acetamide, CC(N)=O 410, O-H in Cc1cnccc1O 385

CC(=O)Oc1ccncc1C(=O)O + hydrogen bromide, Br -> CC(=O)Br + O=C(O)c1cnccc1O: ΔH -9 kJ/mol
  broken: C-O in CC(=O)Oc1ccncc1C(=O)O 341, Br-H in hydrogen bromide, Br 365
  formed: C-Br in CC(=O)Br 290, O-H in O=C(O)c1cnccc1O 425

CC(=O)Oc1ccncc1C(N)=O + ammonia, N -> urea, NC(N)=O + CC(=O)Oc1ccncc1: ΔH -8 kJ/mol
  broken: C-C in CC(=O)Oc1ccncc1C(N)=O 425, N-H in ammonia, N 449
  formed: C-N in urea, NC(N)=O 406, C-H in CC(=O)Oc1ccncc1 476

CC(=O)Oc1ccncc1C=O + chlorine, ClCl -> O=Cc1cnccc1Cl + CC(=O)OCl: ΔH 68 kJ/mol
  broken: C-O in CC(=O)Oc1ccncc1C=O 420, Cl-Cl in chlorine, ClCl 242
  formed: C-Cl in O=Cc1cnccc1Cl 397, O-Cl in CC(=O)OCl 197